# Geometry (calculated, isolated molecules, Å, at the energy minimum)

## CCc1cccc2ccc(S)cc12, C12H12S

25
C12H12S
C -1.878 0.709 -1.204
C -1.354 2.174 0.633
H -2.550 0.438 -2.008
C 1.346 -0.390 0.308
H -1.583 3.019 1.268
H 0.470 2.646 2.540
H -1.069 -1.151 -2.780
C -0.169 1.439 0.871
H 2.531 1.373 2.952
H 3.595 -1.780 0.739
H -0.627 -3.409 -1.814
C 0.148 0.325 0.050
C -0.476 -1.243 -1.870
C 0.717 1.796 1.918
H -0.261 -2.679 -0.249
S 3.684 -0.867 1.710
H -3.097 2.377 -0.575
C -2.193 1.816 -0.388
H 1.601 -1.239 -0.310
H -1.887 -2.569 -0.907
C 1.864 1.089 2.149
C -0.830 -2.555 -1.169
C -0.741 -0.039 -1.007
H 0.569 -1.260 -2.185
C 2.186 -0.021 1.331

Rotational constants (GHz): 1.082, 0.538, 0.371

## COC[SiH2]C[C@H]1CO1, C5H12O2Si

20
C5H12O2Si
H -2.653 0.782 0.855
H -0.648 -0.758 -1.782
H 1.459 0.453 -1.178
C -0.254 -0.383 1.409
H 2.477 -2.137 1.052
C 1.844 -1.414 1.559
H 1.424 2.289 -1.032
H -2.527 -1.572 0.383
O 0.367 1.479 -2.691
H -0.511 -0.690 2.432
H 0.213 0.609 1.485
H -2.157 0.095 -2.087
H -1.057 2.258 -1.347
Si -1.789 -0.295 0.323
C -1.277 0.067 -1.441
H 2.359 -0.449 1.607
H 1.647 -1.756 2.579
O 0.646 -1.309 0.821
C 0.944 1.384 -1.384
C -0.507 1.348 -1.564

Rotational constants (GHz): 2.155, 1.135, 0.821

## OCC/N=C\CC1CC1, C7H13NO

22
C7H13NO
H -3.089 -1.203 -1.627
H -3.340 0.187 -0.480
C 3.333 0.613 -0.423
H -0.901 1.712 -0.739
H -3.108 -1.365 1.471
C -0.218 1.079 -0.176
H -1.638 0.607 1.320
H -0.153 -0.326 1.454
H 4.126 0.084 0.101
C -1.532 -1.021 -0.045
C -2.881 -0.774 -0.659
C -0.870 0.084 0.744
H 3.260 0.207 -1.437
H 2.909 2.438 -0.776
C -2.743 -1.707 0.514
H -2.858 -2.765 0.334
H -0.855 -1.637 -0.622
C 2.007 0.425 0.287
H 2.107 0.763 1.322
H 1.729 -0.633 0.292
N 1.021 1.254 -0.400
O 3.692 1.978 -0.454

Rotational constants (GHz): 5.529, 0.579, 0.561

## N#CCOc1cccc(C#N)c1, C9H6N2O

18
C9H6N2O
C 0.950 -2.420 -0.873
H -0.176 1.124 -2.098
C 0.091 -0.243 -0.473
H -1.509 2.486 1.753
N 3.059 -2.450 0.696
C -0.888 1.935 -0.231
O 0.640 -1.135 -1.353
C -0.312 0.962 -1.040
N -1.655 4.178 -1.282
C -1.062 1.719 1.139
H 0.260 -1.391 1.351
C -0.650 0.516 1.684
H -0.769 0.335 2.742
C -0.070 -0.473 0.889
C -1.311 3.176 -0.816
C 2.136 -2.432 0.001
H 0.109 -2.860 -0.335
H 1.159 -3.025 -1.751

Rotational constants (GHz): 2.446, 0.492, 0.440

## N#CC1=CCC[C@H]1C=O, C7H7NO

16
C7H7NO
O -0.363 -2.075 1.549
C -2.063 0.947 -0.936
C -0.909 -1.582 0.594
C 1.294 -0.537 -0.163
C -0.755 0.641 -0.457
H -1.999 -1.682 0.451
C -0.190 -0.769 -0.467
H 1.705 -1.345 0.436
C 1.358 0.826 0.549
H 1.359 0.715 1.636
H 1.842 -0.483 -1.102
H -0.367 -1.259 -1.427
C 0.093 1.505 0.115
H 2.248 1.396 0.285
N -3.131 1.150 -1.337
H -0.123 2.552 0.273

Rotational constants (GHz): 2.406, 1.438, 1.026

## c1ccc(NC[C@H]2CCCCC[C@H]3SCCCC[C@@H]23)cc1, C19H29NS

50
C19H29NS
C -1.830 -1.007 -0.964
H 1.665 -2.526 -4.133
C 0.539 -3.835 -0.693
H 0.429 2.652 0.733
H -0.521 0.537 5.110
C 1.673 -4.358 -1.295
H -1.453 -2.648 0.242
H -2.111 -0.914 -2.016
C 1.283 2.003 0.530
H 1.861 1.107 -1.373
N -1.372 -2.360 -0.719
H 0.075 -0.122 -1.194
C -0.829 0.110 -0.626
C -0.210 -2.833 -1.323
C -0.436 0.078 0.863
H -1.076 -0.780 3.236
H 1.651 -0.104 0.498
H 2.982 -4.296 -3.002
H -1.265 1.984 4.460
H 1.174 3.168 -2.762
C -1.478 0.234 3.217
H 2.235 -5.129 -0.786
H -0.345 -1.603 -3.088
C -1.492 0.732 1.766
C 1.003 0.584 1.051
H -2.415 1.284 -1.495
C 0.215 -2.370 -2.573
H -1.472 2.185 -0.349
H -1.399 1.822 1.749
C 2.094 -3.894 -2.538
H 0.544 2.444 2.998
H -2.751 -0.868 -0.394
H -1.211 2.715 -2.881
C 0.656 2.833 -1.861
H -0.397 -0.977 1.151
H -0.274 1.240 -2.973
C 1.660 2.101 -0.967
C -1.390 1.449 -1.149
H 0.331 3.741 -1.343
H 1.301 1.912 4.479
C 0.667 1.584 3.656
C -0.577 2.046 -2.296
S 1.623 0.344 2.751
H 2.110 2.403 1.116
H -2.472 0.519 1.333
H 0.223 -4.201 0.277
H 2.606 2.640 -1.033
C -0.679 1.101 4.189
H -2.502 0.170 3.591
C 1.355 -2.900 -3.167

Rotational constants (GHz): 0.371, 0.203, 0.175